Reaction thermochemistry (computed, gas phase, 298.15 K, machine-learned potential, ±0.6 kcal/mol)

| reaction | reaction enthalpy (kcal/mol) | ΔG (kcal/mol) |
| --- | --- | --- |
| NC(NC(=O)c1ccccc1)[N+](=O)[O-] + nitric acid, O[N+](=O)[O-] → NC(NC(=O)c1ccc([N+](=O)[O-])cc1)[N+](=O)[O-] + water, O | -28.3 | -27.2 |
| O=C(Cn1nccn1)c1nnon1 + hydroxylamine, NO → ON=C(Cn1nccn1)c1nnon1 + water, O | -12.5 | -10.4 |
| FC1COC(Br)C1 + ammonia, N → NC1CC(F)CO1 + hydrogen bromide, Br | 0.0 | 0.6 |
| CP(C)CCCCCl + chlorine, ClCl → CP(C)CCC(Cl)CCl + hydrogen chloride, Cl | -30.9 | -30.6 |
| CC(C)C(O)C(=O)OCCl + water, O → CC(C)C(O)C(=O)O + OCCl | -0.8 | -2.3 |